**Electron affinities of radicals, computed (isolated molecules, 298.15 K, from a machine-learned potential, ±0.4 kcal/mol)**

radical,anion,electron affinity (kcal/mol)
C=C[C](O)C(=O)O,C=C[C-](O)C(=O)O,37.2
C=CC(O)C([O])=O,C=CC(O)C(=O)[O-],95.1